Computed conformers of CC(=O)NCC(C)(C)O (isolated molecules, atoms numbered as in the SMILES, hydrogens last, from a machine-learned potential, ±0.4 kJ/mol)

conformer	shape	ΔE (kJ/mol)
1	C1-C2-N4-C5 -179°; C2-N4-C5-C6 84°; N4-C5-C6-C7 66°; C5-C6-O9-H22 -25°; hydrogen bond O9-H···O3 2.00 Å	0.0
2	C1-C2-N4-C5 177°; C2-N4-C5-C6 70°; N4-C5-C6-C7 163°; C5-C6-O9-H22 37°; hydrogen bond O9-H···O3 1.84 Å	0.1
3	C1-C2-N4-C5 176°; C2-N4-C5-C6 -106°; N4-C5-C6-C7 61°; C5-C6-O9-H22 174°	2.4
4	C1-C2-N4-C5 -174°; C2-N4-C5-C6 -102°; N4-C5-C6-C7 -172°; C5-C6-O9-H22 76°	5.1
5	C1-C2-N4-C5 -179°; C2-N4-C5-C6 -99°; N4-C5-C6-C7 62°; C5-C6-O9-H22 -72°	9.1